# Acidities, calculated (gas phase, 298.15 K, ±0.02 eV)

## CC(C)C(C)CCC(N)=O

| ion formed | atom | deprotonation enthalpy (eV) |
| --- | --- | --- |
| CC(C)C(C)CCC([NH-])=O | N | 15.524 |
| CC(C)C(C)C[CH-]C(N)=O | C | 16.152 |

## CC(C)C(C)CCC=O

| ion formed | atom | deprotonation enthalpy (eV) |
| --- | --- | --- |
| CC(C)C(C)C[CH-]C=O | C | 15.673 |

## CC(C)C(C)CCCO

| ion formed | atom | deprotonation enthalpy (eV) |
| --- | --- | --- |
| CC(C)C(C)CCC[O-] | O | 16.178 |